Relaxed molecules: computed positions (nm); atoms in no particular order

C1: at (-0.0574, -0.1126, -0.0315)
H2: at (0.0376, -0.1092, 0.1642)
H3: at (0.2008, 0.0028, 0.0346)
C4: at (-0.0224, -0.0596, -0.1481)
N5: at (-0.1092, 0.0366, 0.1563)
O6: at (-0.1406, 0.0023, 0.2690)
C7: at (0.1034, 0.0499, 0.0232)
H8: at (0.0134, 0.1512, -0.1491)
O9: at (-0.1577, 0.1297, 0.0942)
H10: at (0.1558, 0.0560, -0.1895)
H11: at (0.1064, 0.1468, 0.0722)
H12: at (-0.0571, -0.0946, -0.2441)
C13: at (-0.0003, -0.0428, 0.0872)
F14: at (-0.1398, -0.2155, -0.0122)
C15: at (0.0669, 0.0590, -0.1265)

Bonds of each atom but hydrogen, with their lengths:
C1: C4 0.1328, C13 0.1491, F14 0.1332
C4: C1 0.1328, H12 0.1079, C15 0.1500
N5: O6 0.1219, O9 0.1220, C13 0.1515
O6: N5 0.1219
C7: H3 0.1088, H11 0.1086, C13 0.1531, C15 0.1544
O9: N5 0.1220
C13: C1 0.1491, H2 0.1085, N5 0.1515, C7 0.1531
F14: C1 0.1332
C15: C4 0.1500, C7 0.1544, H8 0.1090, H10 0.1090

Double bonds: C1=C4, N5=O9

SMILES: O=[N+]([O-])[C@@H]1CCC=C1F

Atoms in the order of the SMILES: O9, N5, O6, C13, C7, C15, C4, C1, F14


H1: at (0.2833, -0.0317, -0.0160)
C2: at (0.0832, 0.0645, -0.0354)
H3: at (0.2645, 0.0768, -0.1615)
H4: at (0.2015, 0.1493, 0.1333)
C5: at (0.0166, -0.0354, 0.0498)
O6: at (-0.1844, 0.0386, -0.1547)
C7: at (-0.2074, -0.0405, -0.0649)
C8: at (0.2317, 0.0512, -0.0621)
H9: at (-0.1423, -0.1557, 0.1108)
H10: at (-0.3496, -0.1621, 0.0248)
H11: at (0.1814, 0.2611, -0.0096)
C12: at (-0.1093, -0.0820, 0.0388)
H13: at (-0.4011, -0.0756, -0.1160)
N14: at (0.1612, -0.1308, 0.2437)
H15: at (0.0217, 0.1023, -0.1152)
C16: at (0.0954, -0.0894, 0.1579)
C17: at (0.1826, 0.1598, 0.0275)
N18: at (-0.3287, -0.1007, -0.0514)

Bonds of each atom but hydrogen, with their lengths:
C2: C5 0.1472, C8 0.1515, H15 0.1076, C17 0.1514
C5: C2 0.1472, C12 0.1347, C16 0.1443
O6: C7 0.1219
C7: O6 0.1219, C12 0.1487, N18 0.1361
C8: H1 0.1080, C2 0.1515, H3 0.1078, C17 0.1491
C12: C5 0.1347, C7 0.1487, H9 0.1082
N14: C16 0.1158
C16: C5 0.1443, N14 0.1158
C17: C2 0.1514, H4 0.1080, C8 0.1491, H11 0.1079
N18: C7 0.1361, H10 0.1001, H13 0.1002

Double bonds: C5=C12, O6=C7
Triple bond: N14#C16

C5=C12 E: C16 and C7 on opposite sides

SMILES: N#C/C(=C/C(N)=O)C1CC1

Atoms in the order of the SMILES: N14, C16, C5, C12, C7, N18, O6, C2, C17, C8